Calculated proton affinities (isolated molecules, 298.15 K, machine-learned potential, ±0.5 kcal/mol)

CN(C)c1nc(F)no1:

| ion formed | atom | proton affinity (kcal/mol) |
| --- | --- | --- |
| CN(C)c1nc(F)[nH+]o1 | N | 206.2 |
| CN(C)c1[nH+]c(F)no1 | N | 205.7 |
| C[NH+](C)c1nc(F)no1 | N | 190.9 |

CN(C)c1ncn[nH]1:

| ion formed | atom | proton affinity (kcal/mol) |
| --- | --- | --- |
| CN(C)c1nc[nH+][nH]1 | N | 219.5 |
| C[NH+](C)c1ncn[nH]1 | N | 206.0 |

CN(C)c1ncncn1:

| ion formed | atom | proton affinity (kcal/mol) |
| --- | --- | --- |
| CN(C)c1nc[nH+]cn1 | N | 226.0 |
| CN(C)c1ncnc[nH+]1 | N | 217.5 |
| C[NH+](C)c1ncncn1 | N | 207.3 |

CN(C)c1ncns1:

| ion formed | atom | proton affinity (kcal/mol) |
| --- | --- | --- |
| CN(C)c1nc[nH+]s1 | N | 220.0 |
| C[NH+](C)c1ncns1 | N | 202.8 |

CN(C)c1ncsn1:

| ion formed | atom | proton affinity (kcal/mol) |
| --- | --- | --- |
| CN(C)c1ncs[nH+]1 | N | 217.9 |
| CN(C)c1nsc[nH+]1 | N | 214.9 |
| C[NH+](C)c1ncsn1 | N | 214.1 |

CN(C)c1nnc(N)s1:

| ion formed | atom | proton affinity (kcal/mol) |
| --- | --- | --- |
| CN(C)c1[nH+]nc(N)s1 | N | 231.6 |
| CN(C)c1n[nH+]c(N)s1 | N | 229.2 |
| C[NH+](C)c1nnc(N)s1 | N | 213.4 |
| CN(C)c1nnc([NH3+])s1 | N | 203.8 |

CN(C)c1nnc[nH]1:

| ion formed | atom | proton affinity (kcal/mol) |
| --- | --- | --- |
| CN(C)c1[nH]cn[nH+]1 | N | 232.8 |
| CN(C)c1n[nH+]c[nH]1 | N | 230.0 |
| C[NH+](C)c1nnc[nH]1 | N | 207.8 |

CN(C)c1nncs1:

| ion formed | atom | proton affinity (kcal/mol) |
| --- | --- | --- |
| CN(C)c1n[nH+]cs1 | N | 222.8 |
| C[NH+](C)c1nncs1 | N | 206.6 |

CN(C)c1nnn[nH]1:

| ion formed | atom | proton affinity (kcal/mol) |
| --- | --- | --- |
| CN(C)c1[nH]nn[nH+]1 | N | 218.8 |
| CN(C)c1n[nH+]n[nH]1 | N | 216.0 |
| CN(C)c1nn[nH+][nH]1 | N | 204.8 |
| C[NH+](C)c1nnn[nH]1 | N | 196.9 |

CN(C)c1nnno1:

| ion formed | atom | proton affinity (kcal/mol) |
| --- | --- | --- |
| CN(C)c1[nH+]nno1 | N | 207.8 |
| CN(C)c1n[nH+]no1 | N | 197.9 |
| CN(C)c1nn[nH+]o1 | N | 192.1 |
| C[NH+](C)c1nnno1 | N | 188.4 |

CN(C)c1nnon1:

| ion formed | atom | proton affinity (kcal/mol) |
| --- | --- | --- |
| C[NH+](C)c1nnon1 | N | 196.1 |
| CN(C)c1nno[nH+]1 | N | 196.0 |
| CN(C)c1non[nH+]1 | N | 189.3 |
| CN(C)c1n[nH+]on1 | N | 181.0 |

CN(C=O)C1CC1:

| ion formed | atom | proton affinity (kcal/mol) |
| --- | --- | --- |
| CN(C=[OH+])C1CC1 | O | 213.6 |